Computed geometry and vibrations (isolated molecules, Å, at the energy minimum)

CC(=O)Nc1cn(C(=O)O[C@H]2C[C@H](Cl)[C@@H]3CSN[C@@H]32)cn1, C12H15ClN4O3S:

36
CC(=O)Nc1cn(C(=O)O[C@H]2C[C@H](Cl)[C@@H]3CSN[C@@H]32)cn1 C12H15ClN4O3S
C 4.6026 -3.9035 1.6923
C 3.4353 -3.0987 1.1827
O 3.3805 -1.8865 1.2771
N 2.4453 -3.8228 0.5832
C 1.3068 -3.2686 0.0165
C 0.9124 -1.9689 -0.0786
N -0.3086 -2.0382 -0.7500
C -1.1626 -0.9951 -1.1110
O -2.1954 -1.1612 -1.6989
O -0.6563 0.1688 -0.7071
C -1.4703 1.3287 -1.0138
C -2.6015 1.4619 -0.0040
C -1.9418 2.2322 1.1278
Cl -3.1052 2.8454 2.3308
C -1.1180 3.3117 0.4251
C -1.9230 4.5146 -0.1025
S -2.0022 4.3158 -1.9103
N -0.5523 3.4074 -1.9905
C -0.5467 2.5480 -0.8128
C -0.5598 -3.3598 -1.0076
N 0.3925 -4.1279 -0.5589
H 5.4455 -3.7532 1.0199
H 4.3894 -4.9680 1.7581
H 4.8822 -3.5250 2.6709
H 2.5145 -4.8232 0.5232
H 1.3558 -1.0514 0.2452
H -1.8143 1.2536 -2.0409
H -3.3986 2.0610 -0.4441
H -3.0149 0.5040 0.3008
H -1.2721 1.5793 1.6849
H -0.3195 3.6675 1.0729
H -1.4241 5.4478 0.1494
H -2.9349 4.5430 0.2958
H 0.2413 4.0373 -1.9630
H 0.4692 2.1952 -0.6412
H -1.4513 -3.6714 -1.5214

Frequencies (harmonic, cm-1): 15, 26, 36, 40, 53, 68, 77, 100, 112, 135, 149, 172, 200, 235, 248, 280, 326, 349, 358, 379, 400, 417, 471, 504, 516, 559, 596, 606, 613, 632, 658, 680, 699, 725, 759, 782, 787, 800, 826, 828, 862, 868, 889, 909, 913, 960, 976, 982, 995, 1004, 1028, 1037, 1059, 1068, 1078, 1095, 1126, 1151, 1169, 1194, 1208, 1221, 1254, 1257, 1271, 1281, 1283, 1289, 1323, 1329, 1337, 1346, 1363, 1373, 1381, 1409, 1426, 1450, 1479, 1485, 1494, 1496, 1517, 1580, 1647, 1751, 1813, 3059, 3070, 3076, 3088, 3092, 3103, 3132, 3135, 3138, 3143, 3159, 3282, 3346, 3498, 3650
Zero-point energy: 7.601 eV
Entropy at 298.15 K (vibrations below 60 cm^-1 counted as 60): 613.7 J/(mol K)
Rotational constants (GHz): 0.449, 0.113, 0.109

CC(=O)Nc1cnc(B(O)O)[nH]1, C5H8BN3O3:

20
CC(=O)Nc1cnc(B(O)O)[nH]1 C5H8BN3O3
C -0.2629 2.0310 1.9767
C 0.9194 1.2322 2.4574
O 1.4565 1.4115 3.5287
N 1.3835 0.2551 1.5989
C 0.9210 0.0391 0.2994
C 1.1972 0.6525 -0.8971
N 0.4642 0.0830 -1.8991
C -0.2588 -0.8752 -1.3297
B -1.2366 -1.7868 -2.1222
O -1.9291 -2.7418 -1.4467
O -1.3779 -1.6135 -3.4569
N -0.0066 -0.9280 0.0055
H -1.0373 1.3914 1.5571
H -0.6537 2.5940 2.8166
H 0.0525 2.7184 1.1929
H 2.2220 -0.2083 1.9105
H 1.8814 1.4650 -1.0713
H -2.5043 -3.2525 -2.0200
H -0.8102 -0.8976 -3.7607
H -0.4200 -1.5695 0.6602

Frequencies (harmonic, cm-1): 33, 54, 62, 106, 114, 116, 158, 294, 333, 365, 440, 477, 497, 513, 540, 596, 607, 612, 643, 650, 674, 754, 793, 871, 890, 976, 1024, 1031, 1053, 1059, 1061, 1162, 1182, 1293, 1331, 1344, 1405, 1411, 1424, 1438, 1473, 1476, 1490, 1544, 1633, 1776, 3059, 3130, 3177, 3257, 3601, 3650, 3805, 3862
Zero-point energy: 4.111 eV
Entropy at 298.15 K (vibrations below 60 cm^-1 counted as 60): 456.3 J/(mol K)
Rotational constants (GHz): 2.462, 0.429, 0.403

CC(=O)Nc1cnc(B(O)O)c2c1CC[C@H](C)C2, C12H17BN2O3:

35
CC(=O)Nc1cnc(B(O)O)c2c1CC[C@H](C)C2 C12H17BN2O3
C 2.5518 -4.0514 -1.8339
C 1.1739 -3.5917 -1.4198
O 0.2120 -4.3295 -1.4614
N 1.1173 -2.2778 -1.0206
C -0.0053 -1.5316 -0.6293
C -1.3109 -1.9968 -0.7923
N -2.3628 -1.2639 -0.4436
C -2.1870 -0.0296 0.0681
B -3.5758 0.6379 0.4148
O -3.6798 1.8736 0.9830
O -4.6971 -0.0727 0.1406
C -0.9063 0.5148 0.2558
C 0.2078 -0.2607 -0.0746
C 1.6172 0.2334 0.1460
C 1.6843 1.4763 1.0212
C 0.6477 2.4963 0.5814
C 0.8035 3.8161 1.3191
C -0.7401 1.9123 0.8058
H 2.5805 -4.1144 -2.9205
H 2.7144 -5.0484 -1.4357
H 3.3479 -3.3895 -1.4995
H 1.9929 -1.7880 -1.0138
H -1.4953 -2.9747 -1.2035
H -4.6019 2.0966 1.1315
H -4.4152 -0.9171 -0.2403
H 2.2114 -0.5640 0.6008
H 2.0760 0.4538 -0.8254
H 1.4887 1.2048 2.0631
H 2.6897 1.8991 0.9830
H 0.7801 2.6736 -0.4925
H 0.7020 3.6625 2.3949
H 1.7819 4.2594 1.1332
H 0.0412 4.5316 1.0112
H -1.4984 2.5610 0.3719
H -0.9464 1.8988 1.8812

Frequencies (harmonic, cm-1): 26, 35, 51, 63, 80, 93, 114, 144, 155, 226, 236, 242, 263, 275, 288, 319, 329, 379, 425, 428, 485, 510, 514, 521, 533, 545, 581, 603, 630, 637, 682, 690, 755, 780, 789, 836, 853, 890, 935, 953, 958, 967, 980, 1014, 1033, 1049, 1057, 1065, 1088, 1120, 1128, 1164, 1189, 1207, 1214, 1248, 1266, 1276, 1296, 1317, 1328, 1346, 1365, 1385, 1395, 1406, 1415, 1416, 1435, 1453, 1476, 1478, 1488, 1493, 1498, 1502, 1505, 1507, 1548, 1611, 1627, 1768, 2993, 2999, 3019, 3024, 3029, 3044, 3056, 3076, 3102, 3110, 3111, 3134, 3158, 3249, 3655, 3706, 3846
Zero-point energy: 7.891 eV
Entropy at 298.15 K (vibrations below 60 cm^-1 counted as 60): 562.6 J/(mol K)
Rotational constants (GHz): 0.537, 0.293, 0.192

CC(=O)Nc1cnc(C#C/C=C\[C@H]2CCCNC2)cn1, C15H18N4O:

38
CC(=O)Nc1cnc(C#C/C=C\[C@H]2CCCNC2)cn1 C15H18N4O
C 1.8238 -6.6745 -3.1272
C 1.6703 -5.3504 -2.4226
O 2.6178 -4.6600 -2.1108
N 0.3643 -4.9845 -2.1974
C -0.1175 -3.8032 -1.6396
C 0.6900 -2.7599 -1.1598
N 0.1518 -1.6611 -0.6459
C -1.1888 -1.5883 -0.6017
C -1.7911 -0.4153 -0.0589
C -2.3127 0.5810 0.3922
C -2.9140 1.7563 0.9213
C -2.2084 2.8136 1.3562
C -0.7221 2.9177 1.3661
C -0.2434 4.1136 0.5365
C 1.2707 4.2608 0.6330
C 1.7040 4.3517 2.0925
N 1.2343 3.2393 2.9121
C -0.2061 3.0579 2.8080
C -1.9765 -2.6376 -1.0792
N -1.4466 -3.7396 -1.5963
H 1.8364 -6.4975 -4.2022
H 1.0152 -7.3659 -2.9001
H 2.7753 -7.1094 -2.8403
H -0.3677 -5.6129 -2.4853
H 1.7640 -2.8306 -1.2005
H -3.9952 1.7767 0.9586
H -2.7592 3.6671 1.7388
H -0.2988 2.0032 0.9400
H -0.7223 5.0222 0.9178
H -0.5595 3.9967 -0.5010
H 1.6045 5.1447 0.0860
H 1.7500 3.3936 0.1695
H 1.3041 5.2711 2.5303
H 2.7894 4.4035 2.1735
H 1.6973 2.3885 2.6151
H -0.4915 2.1822 3.3908
H -0.6864 3.9264 3.2713
H -3.0554 -2.5770 -1.0408

Frequencies (harmonic, cm-1): 13, 16, 18, 32, 41, 62, 69, 84, 124, 146, 172, 220, 241, 266, 294, 326, 341, 355, 405, 424, 433, 446, 456, 463, 522, 545, 563, 565, 587, 597, 640, 650, 692, 756, 760, 782, 793, 827, 870, 873, 890, 938, 939, 965, 969, 978, 986, 989, 1006, 1017, 1046, 1054, 1059, 1107, 1120, 1135, 1170, 1175, 1189, 1231, 1250, 1256, 1280, 1298, 1307, 1314, 1322, 1331, 1348, 1372, 1378, 1383, 1389, 1399, 1406, 1439, 1476, 1481, 1489, 1489, 1496, 1500, 1502, 1504, 1539, 1585, 1620, 1662, 1769, 2271, 3008, 3011, 3020, 3024, 3038, 3056, 3073, 3077, 3087, 3091, 3131, 3144, 3170, 3181, 3194, 3248, 3507, 3617
Zero-point energy: 8.553 eV
Entropy at 298.15 K (vibrations below 60 cm^-1 counted as 60): 601.8 J/(mol K)
Rotational constants (GHz): 0.669, 0.112, 0.100

CC(=O)Nc1cnc(CC(=O)[C@H]2SCOC[C@H]2S(C)(=O)=O)cn1, C13H17N3O5S2:

40
CC(=O)Nc1cnc(CC(=O)[C@H]2SCOC[C@H]2S(C)(=O)=O)cn1 C13H17N3O5S2
C 1.1200 5.3261 2.0184
C 1.3151 3.8807 1.6404
O 1.9673 3.5353 0.6747
N 0.7251 2.9882 2.5029
C 0.6478 1.6050 2.3271
C 1.5724 0.8679 1.5823
N 1.3896 -0.4314 1.3673
C 0.3121 -1.0038 1.9112
C -0.0038 -2.4176 1.5158
C -0.7756 -2.3765 0.2034
O -1.9719 -2.5492 0.1631
C 0.0747 -2.1528 -1.0389
S 0.4479 -3.8202 -1.6828
C -1.1920 -4.1119 -2.4133
O -1.5411 -3.1454 -3.3625
C -1.8071 -1.8769 -2.7795
C -0.5208 -1.3115 -2.1687
S -0.7509 0.4044 -1.6750
C 0.8838 1.0641 -1.7853
O -1.1532 0.4426 -0.2964
O -1.5615 1.0385 -2.6735
C -0.5380 -0.2745 2.7378
N -0.3757 1.0276 2.9467
H 1.2174 5.9336 1.1253
H 0.1541 5.5053 2.4862
H 1.9012 5.6134 2.7213
H 0.0587 3.3430 3.1695
H 2.4400 1.3388 1.1500
H 0.9218 -2.9768 1.3855
H -0.6345 -2.9032 2.2565
H 1.0380 -1.7462 -0.7292
H -1.1222 -5.0686 -2.9233
H -1.9300 -4.1583 -1.6106
H -2.5913 -1.9569 -2.0278
H -2.1361 -1.2311 -3.5868
H 0.2191 -1.2674 -2.9724
H 0.8412 2.0655 -1.3598
H 1.5598 0.4509 -1.1937
H 1.1788 1.0978 -2.8301
H -1.3801 -0.7484 3.2243

Frequencies (harmonic, cm-1): 18, 20, 30, 45, 65, 81, 85, 95, 106, 132, 139, 147, 178, 186, 222, 238, 241, 255, 266, 309, 328, 329, 361, 364, 395, 399, 412, 433, 467, 489, 506, 531, 535, 551, 588, 623, 630, 646, 686, 695, 709, 766, 770, 787, 808, 840, 865, 891, 911, 927, 944, 952, 965, 974, 975, 987, 990, 1019, 1050, 1061, 1071, 1093, 1122, 1149, 1179, 1182, 1213, 1230, 1246, 1258, 1263, 1270, 1290, 1306, 1313, 1327, 1339, 1353, 1355, 1371, 1385, 1398, 1409, 1420, 1460, 1463, 1474, 1475, 1476, 1496, 1503, 1511, 1546, 1592, 1637, 1760, 1767, 3050, 3052, 3055, 3056, 3072, 3083, 3084, 3132, 3142, 3142, 3156, 3160, 3172, 3173, 3187, 3237, 3616
Zero-point energy: 8.387 eV
Entropy at 298.15 K (vibrations below 60 cm^-1 counted as 60): 655.8 J/(mol K)
Rotational constants (GHz): 0.449, 0.151, 0.130